Reaction energies (calculated, isolated molecules, 298.15 K, ±0.6 kcal/mol)

reaction: type | ΔH (kcal/mol) | ΔG (kcal/mol)
- CC(=O)NC(=O)NCO → CC(=O)NC(=O)NC=O + [H][H]: loss of hydrogen from the alcohol | 12.6 | 4.6
- CC(=O)NC(=O)NCO + O → CC(=O)NC(=O)O + NCO: hydrolysis of the C(=O)-N bond | 7.6 | 6.5
- CC(=O)NC(=O)NCO + ClCl → CC(=O)NC(=O)NC(O)Cl + Cl: chlorination of a saturated carbon | -31.5 | -30.4
- CC(=O)NC(=O)NCO + C → CC + O=CNC(=O)NCO: exchange of groups with methane | 14.7 | 14.2
- CC(=O)NC(=O)N[N+](=O)[O-] + ClCl → O=C(CCl)NC(=O)N[N+](=O)[O-] + Cl: chlorination of a saturated carbon | -23.8 | -23.2
- CC(=O)NC(=O)N[N+](=O)[O-] + C → CC + O=CNC(=O)N[N+](=O)[O-]: exchange of groups with methane | 8.8 | 7.9
- CC(=O)NC(=O)N[N+](=O)[O-] + O → CC(=O)O + NC(=O)N[N+](=O)[O-]: hydrolysis of the C(=O)-N bond | -5.3 | -7.2
- CC(=O)NC(=O)N[N+](=O)[O-] + O → CC(=O)NC(=O)O + N[N+](=O)[O-]: hydrolysis of the C(=O)-N bond | -7.8 | -8.8